## Vibrations, computed (gas phase, harmonic)

### C[C@H]1C=C[C@@H](c2ccc(Cl)cc2)C=C1, C13H13Cl

Vibrational wavenumbers, cm⁻¹: 21, 32, 68, 126, 171, 230, 240, 268, 279, 338, 352, 415, 419, 458, 530, 546, 572, 583, 641, 692, 728, 752, 752, 807, 840, 842, 874, 923, 942, 962, 962, 981, 996, 999, 1035, 1050, 1064, 1103, 1119, 1119, 1143, 1189, 1195, 1218, 1223, 1258, 1314, 1318, 1346, 1347, 1374, 1404, 1411, 1436, 1448, 1501, 1505, 1528, 1622, 1643, 1684, 1731, 2992, 3002, 3032, 3112, 3113, 3146, 3147, 3169, 3171, 3176, 3179, 3209, 3211
Zero-point energy: 139.1 kcal/mol
Entropy at 298.15 K (vibrations below 60 cm^-1 counted as 60): 462.2 J/(mol K)
Rotational constants (GHz): 1.620, 0.276, 0.259

### C[C@H]1C=C[C@@H](c2ccc([N+](=O)[O-])cc2)C=C1, C13H13NO2

Vibrational wavenumbers, cm⁻¹: 17, 31, 53, 65, 122, 162, 210, 238, 262, 278, 315, 332, 408, 417, 450, 520, 531, 540, 569, 583, 639, 684, 707, 742, 747, 773, 807, 850, 858, 870, 883, 923, 944, 962, 984, 996, 997, 1000, 1035, 1050, 1064, 1103, 1119, 1134, 1143, 1190, 1196, 1218, 1225, 1264, 1318, 1337, 1345, 1354, 1374, 1386, 1405, 1411, 1442, 1452, 1502, 1505, 1531, 1584, 1646, 1655, 1684, 1731, 2994, 3005, 3033, 3114, 3115, 3147, 3148, 3169, 3172, 3184, 3187, 3233, 3234
Zero-point energy: 146.7 kcal/mol
Entropy at 298.15 K (vibrations below 60 cm^-1 counted as 60): 490.6 J/(mol K)
Rotational constants (GHz): 1.432, 0.243, 0.225

### C[C@H]1C=C[C@@H](c2ccncc2)C=C1, C12H13N

Vibrational wavenumbers, cm⁻¹: 19, 35, 100, 141, 232, 268, 282, 292, 294, 384, 450, 481, 554, 568, 584, 650, 677, 734, 744, 766, 807, 831, 879, 884, 924, 944, 964, 979, 997, 1000, 1003, 1009, 1050, 1064, 1090, 1102, 1104, 1144, 1190, 1221, 1222, 1238, 1250, 1298, 1318, 1346, 1373, 1374, 1405, 1411, 1443, 1449, 1501, 1506, 1528, 1611, 1644, 1685, 1732, 2994, 3004, 3032, 3113, 3114, 3147, 3148, 3168, 3170, 3171, 3172, 3187, 3191
Zero-point energy: 137.8 kcal/mol
Entropy at 298.15 K (vibrations below 60 cm^-1 counted as 60): 432.3 J/(mol K)
Rotational constants (GHz): 1.913, 0.471, 0.440

### CC1C=CCC=C1, C7H10

Vibrational wavenumbers, cm⁻¹: 76, 240, 275, 278, 436, 483, 549, 579, 708, 734, 804, 893, 931, 954, 974, 996, 1007, 1020, 1050, 1105, 1136, 1185, 1222, 1226, 1321, 1366, 1391, 1404, 1420, 1450, 1478, 1501, 1507, 1688, 1735, 2992, 3009, 3028, 3032, 3110, 3116, 3146, 3147, 3170, 3172
Zero-point energy: 94.4 kcal/mol
Entropy at 298.15 K (vibrations below 60 cm^-1 counted as 60): 335.4 J/(mol K)
Rotational constants (GHz): 4.581, 2.520, 1.801